Geometry (calculated, isolated molecules, Å, at the energy minimum):

C=C(C)[C@@H]1N[C@H]1C1CCC1, C9H15N:

Rotational constants (GHz): 2.975, 0.677, 0.591

25
C=C(C)[C@@H]1N[C@H]1C1CCC1 C9H15N
H 1.07 -0.09 -1.59
H -0.02 1.93 -1.46
H 2.25 -1.73 0.60
H -3.77 -1.12 -0.76
H -1.56 -2.25 -0.37
H -2.61 1.00 1.13
H -1.45 -1.46 1.22
H -0.01 0.70 1.18
C -1.81 -1.35 0.20
H 4.03 1.24 1.10
H 3.15 -1.49 -0.89
H 3.91 -1.13 0.67
C -0.11 0.62 0.10
H 2.68 2.36 0.49
H -1.38 -0.03 -1.48
H -3.92 -1.13 1.00
C 2.98 -1.08 0.11
C 1.16 0.47 -0.66
H -3.24 1.32 -0.50
N 0.48 1.77 -0.59
C 2.46 0.32 0.03
C -1.38 0.01 -0.38
C 3.10 1.37 0.57
C -3.27 -0.85 0.17
C -2.73 0.59 0.12

c1ccc(/N=N\c2ncccn2)cc1, C10H8N4:

Rotational constants (GHz): 1.327, 0.546, 0.488

22
c1ccc(/N=N\c2ncccn2)cc1 C10H8N4
C -0.29 -2.22 -1.16
C 1.58 0.62 1.96
H -3.41 -1.94 0.13
N 1.19 -0.53 -2.05
H 1.07 3.80 1.01
C -2.23 -0.30 -0.60
N 1.74 0.06 0.76
H 1.18 2.41 3.10
C 1.25 2.73 0.97
C -0.04 -0.87 -1.41
H -1.68 -3.64 -0.36
C -1.49 -2.59 -0.58
C 1.64 0.90 -0.27
C -1.02 0.09 -1.15
C 1.31 1.97 2.12
H 1.66 -0.05 2.81
H -0.83 1.13 -1.39
C -2.47 -1.64 -0.30
N 1.93 0.34 -1.56
H 0.47 -2.94 -1.40
H -3.00 0.44 -0.41
N 1.43 2.21 -0.25

C#CC/C=C\C(=O)CSC, C8H10OS:

Rotational constants (GHz): 3.309, 0.434, 0.423

20
C#CC/C=C\C(=O)CSC C8H10OS
H 0.57 0.88 1.81
H 2.93 -5.06 0.79
H -0.31 3.69 -2.17
S -0.78 3.13 0.06
C 0.31 0.14 1.06
C -0.88 0.43 0.23
H -1.89 2.90 -2.06
C 1.65 -3.26 0.29
H -1.78 1.75 1.69
C 0.84 -2.09 -0.03
C 1.05 -0.97 0.95
O -1.20 -0.24 -0.73
H -0.22 -2.36 -0.06
C 2.33 -4.21 0.56
C -0.86 2.87 -1.72
H 1.89 -1.08 1.63
H 1.07 -1.74 -1.04
H -0.40 1.93 -2.01
C -1.68 1.65 0.61
H -2.66 1.61 0.14

COC(=O)c1cc(C)on1, C6H7NO3:

Rotational constants (GHz): 4.426, 0.723, 0.626

17
COC(=O)c1cc(C)on1 C6H7NO3
H 3.10 -2.38 0.78
C 0.70 -1.06 0.22
H -3.48 2.65 -0.88
H -3.87 1.20 0.11
N 0.75 1.20 0.03
H -3.56 1.03 -1.63
H 3.67 -0.95 1.65
C -0.02 0.14 -0.02
C 1.97 -0.63 0.41
H 3.98 -1.10 -0.07
C -3.30 1.59 -0.74
C 3.26 -1.31 0.71
O -1.89 1.48 -0.48
H 0.32 -2.06 0.24
C -1.47 0.23 -0.29
O -2.18 -0.75 -0.33
O 2.02 0.72 0.30

C=C[C@@H](OC(F)(F)F)S/C=C\CC#N, C8H8F3NOS:

Rotational constants (GHz): 1.367, 0.259, 0.239

22
C=C[C@@H](OC(F)(F)F)S/C=C\CC#N C8H8F3NOS
F 2.94 1.64 2.50
C -2.97 -1.50 -0.51
H 1.76 -1.52 -0.47
H 1.76 -0.33 1.76
C 1.75 2.06 2.08
F 0.88 1.78 3.05
H -2.37 -2.06 0.22
H 2.51 1.36 -1.23
C -1.11 0.18 -0.44
O 1.41 1.52 0.90
N -3.68 -3.11 -2.45
C 1.26 0.10 0.89
F 1.80 3.37 1.93
C 1.85 -0.45 -0.37
S -0.47 -0.40 1.09
C -3.37 -2.41 -1.59
C 2.42 0.29 -1.32
H -2.54 0.13 -1.94
H -0.60 1.04 -0.86
C -2.19 -0.33 -1.03
H 2.82 -0.18 -2.21
H -3.87 -1.17 -0.00

CC/C=C/[C@@H]1C[C@@H]1NC(C)=O, C9H15NO:

Rotational constants (GHz): 2.239, 0.434, 0.383

26
CC/C=C/[C@@H]1C[C@@H]1NC(C)=O C9H15NO
C -0.09 -0.05 0.91
H 0.34 1.59 4.00
H -0.34 -2.70 -1.34
C -0.93 0.36 1.86
C -0.69 1.90 3.82
C 0.49 0.44 -4.03
H -0.03 0.08 -4.92
H 2.12 -1.18 -0.27
N 0.07 -0.70 -1.93
C 0.74 -0.73 -3.11
C -1.04 1.77 2.34
C 0.14 -1.78 -1.00
C 1.35 -1.93 -0.14
H 1.69 -2.92 0.08
H -1.56 -0.37 2.35
C 0.05 -1.46 0.47
H -2.06 2.13 2.19
H -1.33 1.27 4.43
H -0.38 2.41 1.75
H 0.56 0.67 0.43
H -0.50 -2.17 1.06
H -0.81 2.93 4.17
O 1.49 -1.64 -3.41
H -0.62 0.02 -1.78
H 1.45 0.85 -4.35
H -0.11 1.23 -3.57